Reaction enthalpies from bond strengths (calculated, isolated molecules, 298.15 K, bond dissociation enthalpies in kJ/mol, machine-learned potential, ±2 kJ/mol)

CCCC(=O)CN + hydrogen peroxide (OO) → CCCC(=O)C(N)O + water (O); broken C-H in CCCC(=O)CN 320.3, O-O in hydrogen peroxide (OO) 209.5; formed C-O in CCCC(=O)C(N)O 327.8, H-O in water (O) 496.4; ΔH 529.8 - 824.2 = -294.4 kJ/mol